Calculated positions (nm) and forces (kJ/mol/nm, ±9), a distorted molecule. Atoms in the order of the SMILES, hydrogens last

**CS(=O)(=O)CC(=O)CB(O)O**

Energy above the relaxed shape: 286.8 kJ/mol

atom x y z Fx Fy Fz
C1 -0.0954 -0.0497 -0.2329 -212 1434 -3327
S2 -0.0897 0.0929 -0.1427 -6382 3475 -1887
O3 -0.1703 0.2052 -0.2034 1179 -3443 1791
O4 0.0430 0.1191 -0.1359 7310 1646 1490
C5 -0.1520 0.0515 0.0203 1299 3551 675
C6 -0.0633 -0.0432 0.0950 538 1713 -1464
O7 -0.0872 -0.1570 0.0672 830 -1720 964
C8 0.0556 0.0183 0.1826 -3262 -2814 -1768
B9 0.1875 -0.0361 0.1349 4484 -2846 1124
O10 0.2467 -0.0214 0.0046 -255 -1454 4292
O11 0.2568 -0.1149 0.2478 1631 1212 -5504
H12 -0.0497 -0.0317 -0.3371 -792 30 1671
H13 -0.1964 -0.0675 -0.2378 -2278 -1147 -678
H14 -0.0451 -0.1236 -0.1857 1458 -2179 1503
H15 -0.1571 0.1520 0.0708 204 -663 -615
H16 -0.2502 0.0238 0.0093 -2118 -1210 -189
H17 0.0466 0.1207 0.1860 -323 2109 275
H18 0.0204 -0.0348 0.2674 581 126 1700
H19 0.1823 0.0360 -0.0291 -1175 1552 -2050
H20 0.3463 -0.1419 0.1966 -2717 627 1998